Distorted molecules, computed positions (bohr) and forces (hartree/bohr, ±0.00018). Atoms in the order of the SMILES, hydrogens last

C[Si](C)(C)/C=C/C=C/C(F)(F)F

Energy above the relaxed shape: 0.0524 hartree

25
positions, forces
C 0.498 -3.264 -5.618 0.0396 -0.0065 -0.0037
Si 1.484 -1.264 -2.798 0.0592 0.0075 -0.0564
C 2.742 1.875 -4.176 -0.0271 0.0041 -0.0548
C 4.391 -2.780 -1.335 -0.0025 -0.0105 -0.0313
C -1.013 -0.795 -0.579 0.0267 0.0032 -0.0119
C -0.754 0.637 1.406 0.0401 0.0530 0.0510
C -2.711 1.128 3.280 -0.0137 -0.0186 -0.0013
C -2.528 2.361 5.487 0.0460 0.0108 -0.0336
C -4.729 2.692 7.225 0.0711 0.0060 -0.0183
F -5.115 5.142 7.418 -0.0203 0.0204 0.0103
F -4.053 1.797 9.438 -0.0036 -0.0052 0.0342
F -6.705 1.517 6.480 -0.0428 -0.0133 -0.0109
H -0.104 -5.062 -4.883 -0.0015 -0.0130 -0.0008
H -0.999 -2.544 -6.688 -0.0296 0.0163 -0.0107
H 1.987 -3.599 -7.177 -0.0142 0.0045 0.0332
H 3.441 3.099 -2.743 0.0068 0.0123 0.0127
H 4.325 1.610 -5.666 -0.0246 -0.0013 0.0270
H 1.154 3.037 -5.316 0.0328 -0.0266 0.0279
H 6.045 -3.093 -2.682 -0.0256 0.0049 0.0172
H 5.000 -1.762 0.256 0.0129 0.0213 0.0197
H 3.801 -4.542 -0.515 0.0002 -0.0161 -0.0012
H -2.724 -1.518 -1.026 -0.0579 -0.0263 -0.0069
H 1.135 1.658 1.758 -0.0271 -0.0179 -0.0036
H -4.431 0.098 2.806 -0.0030 0.0061 0.0045
H -0.596 3.355 5.796 -0.0418 -0.0152 0.0076

CN(/C=C/F)CN

Energy above the relaxed shape: 0.1022 hartree

16
positions, forces
C 1.720 -2.144 0.823 -0.0495 0.0719 0.0789
N 1.037 0.695 0.390 0.0549 -0.1228 0.0821
C 0.436 0.836 -1.957 -0.0460 0.1224 -0.0820
C 0.362 -0.447 -4.035 0.0296 -0.1422 0.0660
F -0.218 0.201 -6.243 -0.0192 0.0443 -0.0717
C -0.381 1.704 2.554 -0.0297 0.1105 -0.1432
N -3.004 1.068 2.785 0.0218 -0.0324 0.0253
H 2.186 -2.135 2.855 0.0073 -0.0125 -0.0112
H 0.169 -3.360 0.524 -0.0264 -0.0115 -0.0022
H 3.065 -2.730 -0.341 0.0675 -0.0171 -0.0455
H 0.076 2.773 -2.583 -0.0073 0.0137 0.0079
H 0.688 -2.554 -3.885 -0.0014 0.0204 -0.0089
H 0.950 1.644 3.937 0.0165 -0.0056 0.0569
H -0.422 3.828 1.603 0.0016 -0.0358 0.0411
H -3.902 1.143 1.042 0.0135 -0.0092 0.0200
H -2.741 -0.729 3.518 -0.0332 0.0059 -0.0135

CC(=O)C/C=C(/O)C[Si](C)(C)C

Energy above the relaxed shape: 0.3049 hartree

30
positions, forces
C -1.383 2.438 -5.843 0.0102 0.0612 0.2144
C 0.950 1.566 -4.322 0.0353 0.0681 0.0120
O 2.185 3.119 -2.935 -0.0437 -0.0575 -0.0392
C 1.810 -1.061 -4.805 0.0463 -0.0191 0.0825
C 0.200 -2.848 -3.088 -0.0572 0.0117 -0.3468
C 0.247 -3.027 -0.876 -0.0099 -0.0970 0.2696
O -1.258 -4.993 0.407 -0.0303 0.0190 -0.0634
C 1.967 -2.115 0.971 -0.0727 0.1913 -0.0764
Si -0.056 0.623 3.120 0.0323 -0.1003 0.0397
C 2.193 2.664 4.530 0.0121 0.1173 -0.0266
C -1.124 -1.514 6.144 -0.2845 0.1686 -0.2005
C -2.525 2.147 1.437 -0.1092 -0.1290 0.0858
H -2.814 1.326 -5.194 -0.0461 -0.0349 0.0004
H -0.928 2.477 -7.515 0.0356 -0.0015 -0.1815
H -1.759 4.423 -5.042 0.0035 -0.0274 -0.0194
H 3.869 -1.234 -3.974 -0.0365 0.0063 -0.0190
H 1.895 -1.653 -6.696 -0.0080 -0.0047 -0.0253
H -1.430 -4.041 -4.480 0.0464 0.0336 0.0482
H -2.542 -5.465 -0.996 0.0348 0.0073 0.0438
H 3.287 -0.761 0.171 0.0107 -0.0083 -0.0017
H 2.583 -3.273 2.122 0.0619 -0.1160 0.1108
H 3.900 2.096 5.424 0.0101 -0.0133 0.0066
H 2.913 4.161 2.783 -0.0166 -0.0394 0.0463
H 1.180 4.103 5.903 0.0179 -0.0294 -0.0242
H -2.476 -0.124 7.257 0.0340 -0.0269 -0.0109
H -2.702 -2.794 5.201 0.0387 0.0131 0.0238
H 0.039 -2.264 7.015 0.2027 -0.1319 0.1519
H -3.927 3.030 2.740 0.0119 -0.0025 -0.0112
H -2.124 3.143 0.022 0.0355 0.0876 -0.1146
H -3.792 0.241 0.528 0.0348 0.0539 0.0253